Computed positions (Å), a relaxed molecule. Atoms in the order of the SMILES, hydrogens last

**COS(=O)(=O)OCN**

Positions:
C1 -0.432 2.450 0.925
O2 -0.467 1.020 0.744
S3 -0.628 0.558 -0.757
O4 0.499 1.027 -1.489
O5 -1.938 0.844 -1.204
O6 -0.530 -0.967 -0.522
C7 0.818 -1.521 -0.188
N8 0.744 -2.911 -0.033
H9 -1.360 2.889 0.567
H10 -0.331 2.599 1.993
H11 0.421 2.867 0.395
H12 1.470 -1.246 -1.009
H13 1.123 -1.037 0.734
H14 0.138 -3.189 0.723
H15 0.474 -3.384 -0.880

Double bonds: S3=O4, S3=O5

Angles: C1–O2–S3 114°, O2–S3–O4 108°, O2–S3–O5 110°, O2–S3–O6 98°, O4–S3–O5 120°, O4–S3–O6 111°, O5–S3–O6 108°, S3–O6–C7 117°, O6–C7–N8 110°